Enthalpies of isomers (calculated, gas phase, 298.15 K)

**C16H22N4O3S (±1.4 kJ/mol)**

isomer                                                  ΔH relative to the lowest isomer listed (kJ/mol)
CC(=O)N[C@@]12CCCC[C@@]13OCC[C@H]3[C@@H](Sc1ncncn1)OC2  0
CC(=O)N[C@@]12CCCC[C@]13OCC[C@@H]3[C@@H](Sc1ncncn1)OC2  1
CC(=O)N[C@@]12CCCC[C@]13OCC[C@@H]3[C@H](Sc1ncncn1)OC2   13
CC(=O)N[C@@]12CCCC[C@]13OCC[C@H]3[C@@H](Sc1ncncn1)OC2   117

**C9H11Cl (±1.9 kJ/mol)**

isomer             ΔH relative to the lowest isomer listed (kJ/mol)
Cc1cccc(CCCl)c1    0
CC(C)c1cccc(Cl)c1  3
CCCc1cccc(Cl)c1    6
CCc1cccc(CCl)c1    7

**C13H19NO (±3 kJ/mol)**

isomer                             ΔH relative to the lowest isomer listed (kJ/mol)
C[C@@H](NC(=O)c1ccccc1)C(C)(C)C    0
CO[C@H]1CC[C@H](c2ccc(N)cc2)CC1    80
CC(=O)CN(C)c1ccccc1C(C)C           111
C(#C[C@@]12CCN[C@@H]1CCO2)C1CCCC1  278

**C6H9FO2 (±0.8 kJ/mol)**

isomer           ΔH relative to the lowest isomer listed (kJ/mol)
CCCOC(=O)/C=C/F  0
CCCOC(=O)/C=C\F  12

**C13H15NO2 (±1.1 kJ/mol)**

isomer                         ΔH relative to the lowest isomer listed (kJ/mol)
C=C/C=C(\Oc1ccccc1)C(=O)N(C)C  0
C=C/C=C(/Oc1ccccc1)C(=O)N(C)C  4

**C13H17FO (±1 kJ/mol)**

isomer                        ΔH relative to the lowest isomer listed (kJ/mol)
CC(C)(C)/C=C(\O)Cc1ccc(F)cc1  0
CC(C)(C)/C=C(/O)Cc1ccc(F)cc1  12

**C17H26N4O (±1.3 kJ/mol)**

isomer                                                  ΔH relative to the lowest isomer listed (kJ/mol)
CC(=O)N[C@@H]1N[C@@]2(Cc3cnccn3)CC[C@H]2C[C@H]1C(C)C    0
CC(=O)N[C@@H]1N[C@]2(Cc3cnccn3)CC[C@@H]2C[C@H]1C(C)C    6
CC(=O)N[C@@H]1N[C@@]2(Cc3cnccn3)CC[C@H]2C[C@@H]1C(C)C   7
CC(=O)N[C@@H]1N[C@@]2(Cc3cnccn3)CC[C@@H]2C[C@@H]1C(C)C  58

**C10H19NO (±0.9 kJ/mol)**

isomer                     ΔH relative to the lowest isomer listed (kJ/mol)
C=C[C@@H](CC)OC/C=C/N(C)C  0
C=C[C@@H](CC)OC/C=C\N(C)C  17